# Deprotonation enthalpies, computed (gas phase, 298.15 K, machine-learned potential, ±0.03 eV)

## CC1(P(CF)CC(F)(F)F)CCC(N)N(CCO)C1

| ion formed | atom | deprotonation enthalpy (eV) |
| --- | --- | --- |
| CC1(P(CF)CC(F)(F)F)CCC(N)N(CC[O-])C1 | O | 15.399 |

## CC1(S(C)(=O)=O)CCC1OC(=O)OB(O)O

| ion formed | atom | deprotonation enthalpy (eV) |
| --- | --- | --- |
| CC1(S(C)(=O)=O)CCC1OC(=O)OB([O-])O | O | 14.592 |
| [CH2-]S(=O)(=O)C1(C)CCC1OC(=O)OB(O)O | C | 15.389 |

## CC1(S(C)(=O)=O)OCC(Sc2cnsn2)CS1

| ion formed | atom | deprotonation enthalpy (eV) |
| --- | --- | --- |
| [CH2-]S(=O)(=O)C1(C)OCC(Sc2cnsn2)CS1 | C | 15.438 |

## CC1(S)CCCCCN1

| ion formed | atom | deprotonation enthalpy (eV) |
| --- | --- | --- |
| CC1([S-])CCCCCN1 | S | 15.179 |

## CC1(S)CCCCS1

| ion formed | atom | deprotonation enthalpy (eV) |
| --- | --- | --- |
| CC1([S-])CCCCS1 | S | 14.980 |